Bond dissociation enthalpy by substituent, computed (gas phase, 298.15 K, from a machine-learned potential, ±2 kJ/mol)

| substituent | molecule | product | bond dissociation enthalpy (kJ/mol) |
| --- | --- | --- | --- |
| isopropyl | CC(C)C(N)C[N+](=O)[O-] | CC(C)C(N)[CH][N+](=O)[O-] + [H] | 402 |
| 2-hydroxyethyl | NC(CCO)C[N+](=O)[O-] | NC([CH][N+](=O)[O-])CCO + [H] | 403 |
| benzyl | NC(Cc1ccccc1)C[N+](=O)[O-] | NC([CH][N+](=O)[O-])Cc1ccccc1 + [H] | 405 |
| H | NCC[N+](=O)[O-] | NC[CH][N+](=O)[O-] + [H] | 406 |
| chloromethyl | NC(CCl)C[N+](=O)[O-] | NC([CH][N+](=O)[O-])CCl + [H] | 406 |
| difluoromethyl | NC(C[N+](=O)[O-])C(F)F | NC([CH][N+](=O)[O-])C(F)F + [H] | 410 |
| 4-methylphenyl | Cc1ccc(C(N)C[N+](=O)[O-])cc1 | Cc1ccc(C(N)[CH][N+](=O)[O-])cc1 + [H] | 410 |
| phenyl | NC(C[N+](=O)[O-])c1ccccc1 | NC([CH][N+](=O)[O-])c1ccccc1 + [H] | 410 |
| aminomethyl | NCC(N)C[N+](=O)[O-] | NCC(N)[CH][N+](=O)[O-] + [H] | 414 |